Heats of reaction (calculated, isolated molecules, 298.15 K, ±0.03 eV)

reaction,type,heat of reaction (eV)
C#CC(Br)C(Cl)[Si](C)(C)C + Cl (hydrogen chloride) → C#CC(Br)C[Si](C)(C)C + ClCl (chlorine),reverse of the chlorination of a saturated carbon,1.162
C#CC=C[Si](C)(C)C + Br (hydrogen bromide) → C#CC(Br)C[Si](C)(C)C,reverse of the loss of hydrogen bromide,-0.537
C#CCBr + CC[Si](C)(C)C → C#CC(Br)C[Si](C)(C)C + C (methane),reverse of the exchange of groups with methane,-0.291
C#CC(Cl)(Br)C[Si](C)(C)C + Cl (hydrogen chloride) → C#CC(Br)C[Si](C)(C)C + ClCl (chlorine),reverse of the chlorination of a saturated carbon,1.035